# Calculated tautomeric equilibria (isolated molecules, 298.15 K, from a machine-learned potential, ±2 kJ/mol)

tautomer A	tautomer B	ΔH (A to B) (kJ/mol)	ΔG (A to B) (kJ/mol)
CP(C)(=O)c1ccc(O)o1	CP(C)(=O)C1=CCC(=O)O1	-41.3	-40.5
CCN1CCC(OC(C)=O)C1	C=C(O)OC1CCN(CC)C1	108.2	111.6